Reaction enthalpies from bond strengths, computed (isolated molecules, 298.15 K, bond dissociation enthalpies in kcal/mol, machine-learned potential, ±0.6 kcal/mol):

CCC1CC(CN)CO1 + hydrogen, [H][H] -> methylamine, CN + CCC1CCCO1; broken C-C in CCC1CC(CN)CO1 80.4, H-H in hydrogen, [H][H] 104.1; formed C-H in methylamine, CN 92.7, C-H in CCC1CCCO1 97.8; ΔH 184.5 - 190.5 = -6.0 kcal/mol

ClCN=CCc1ccccc1 + chlorine, ClCl -> hydrogen chloride, Cl + ClC(Cl)N=CCc1ccccc1; broken H-C in ClCN=CCc1ccccc1 85.5, Cl-Cl in chlorine, ClCl 57.8; formed H-Cl in hydrogen chloride, Cl 103.0, C-Cl in ClC(Cl)N=CCc1ccccc1 68.7; ΔH 143.3 - 171.7 = -28.4 kcal/mol

FC(F)(F)c1ccc2ccc(Cl)nc2c1 + hydrogen chloride, Cl -> FC(F)(F)c1cc2nc(Cl)ccc2cc1Cl + hydrogen, [H][H]; broken C-H in FC(F)(F)c1ccc2ccc(Cl)nc2c1 114.7, Cl-H in hydrogen chloride, Cl 103.0; formed C-Cl in FC(F)(F)c1cc2nc(Cl)ccc2cc1Cl 94.9, H-H in hydrogen, [H][H] 104.1; ΔH 217.7 - 199.0 = 18.7 kcal/mol

NCCC=CC(=O)CC(N)=O + methane, C -> CC(=O)C=CCCN + acetamide, CC(N)=O; broken C-C in NCCC=CC(=O)CC(N)=O 81.4, C-H in methane, C 104.7; formed C-C in CC(=O)C=CCCN 83.9, C-H in acetamide, CC(N)=O 98.5; ΔH 186.1 - 182.4 = 3.7 kcal/mol

CS(=O)CCC(Br)c1ccncc1 + chloromethane, CCl -> CC(Br)c1ccncc1 + CS(=O)CCCl; broken C-C in CS(=O)CCC(Br)c1ccncc1 78.5, C-Cl in chloromethane, CCl 83.6; formed C-C in CC(Br)c1ccncc1 78.8, C-Cl in CS(=O)CCCl 82.2; ΔH 162.1 - 161.0 = 1.1 kcal/mol